Acidities, computed (isolated molecules, 298.15 K, ±2 kJ/mol):

**N#CCC(=N)OCC=O**

| ion formed | atom | deprotonation enthalpy (kJ/mol) |
| --- | --- | --- |
| N#C[CH-]C(=N)OCC=O | C | 1413.5 |
| N#CCC(=N)O[CH-]C=O | C | 1440.7 |

**CN(C)C1CCC(=O)C(O)C1**

| ion formed | atom | deprotonation enthalpy (kJ/mol) |
| --- | --- | --- |
| CN(C)C1C[CH-]C(=O)C(O)C1 | C | 1500.5 |
| CN(C)C1CCC(=O)[C-](O)C1 | C | 1512.8 |
| CN(C)C1CCC(=O)C([O-])C1 | O | 1534.1 |

**OC1C=C(C2CC2)C1**

| ion formed | atom | deprotonation enthalpy (kJ/mol) |
| --- | --- | --- |
| [O-]C1C=C(C2CC2)C1 | O | 1557.0 |

**C=CC(c1ccc(C(F)(F)F)cc1)S(C)=O**

| ion formed | atom | deprotonation enthalpy (kJ/mol) |
| --- | --- | --- |
| C=C[C-](c1ccc(C(F)(F)F)cc1)S(C)=O | C | 1434.4 |